## Calculated heats of reaction (gas phase, 298.15 K, ±0.4 to 1 kcal/mol)

reaction	type	heat of reaction (kcal/mol)	Gibbs energy of reaction (kcal/mol)
C=COCC=CCCl + hydrogen bromide (Br) → CC(Br)OCC=CCCl	addition of hydrogen bromide to the C=C bond	-19.2	-8.3
C=COCC=CCCl + 1,3-butadiene (C=CC=C) → ClCC=CCOC1CC=CCC1	Diels-Alder reaction with 1,3-butadiene	-37.5	-22.6
C=COCC=CCCl + water (O) → C=COCC=CCO + hydrogen chloride (Cl)	exchange of chlorine for hydroxyl	5.8	6.1
C=COCC=CCCl + hydrogen ([H][H]) → C=COCCCCCl	hydrogenation of the C=C bond	-31.0	-21.7
C=COCC=CCCl + bromine (BrBr) → C=COCC(Br)C(Br)CCl	addition of bromine to the C=C bond	-26.3	-14.4
C=COCC=CCCl + methane (C) → methyl vinyl ether (C=COC) + CC=CCCl	exchange of groups with methane	3.4	1.4
C=COCC=CCCl + hydrogen bromide (Br) → C=COCCC(Br)CCl	addition of hydrogen bromide to the C=C bond	-19.4	-8.0
C=COCC=CCCl + bromine (BrBr) → ClCC=CCOC(Br)CBr	addition of bromine to the C=C bond	-27.9	-16.8
COc1cc(CO)no1 + chlorine (ClCl) → OCc1cc(OCCl)on1 + hydrogen chloride (Cl)	chlorination of a saturated carbon	-28.1	-27.4
COc1cc(CO)no1 + nitric acid (O[N+](=O)[O-]) → COc1onc(CO)c1[N+](=O)[O-] + water (O)	nitration of the aromatic ring with nitric acid	-26.6	-24.5
COc1cc(CO)no1 + chlorine (ClCl) → COc1cc(C(O)Cl)no1 + hydrogen chloride (Cl)	chlorination of a saturated carbon	-32.0	-31.0
COc1cc(CO)no1 + chlorine (ClCl) → COc1onc(CO)c1Cl + hydrogen chloride (Cl)	chlorination of the aromatic ring	-23.5	-23.2
COc1cc(CO)no1 → COc1cc(C=O)no1 + hydrogen ([H][H])	loss of hydrogen from the alcohol	17.3	9.0
COc1cc(CO)no1 + methane (C) → methanol (CO) + COc1cc(C)no1	exchange of groups with methane	3.6	1.7
C=CC1CC1C + hydrogen ([H][H]) → C=CC(C)CC	opening of the three-membered ring with hydrogen	-35.7	-27.9
C=CC1CC1C + water (O) → CC1CC1CCO	addition of water to the C=C bond	-8.8	2.4
C=CC1CC1C + hydrogen ([H][H]) → C=CCC(C)C	opening of the three-membered ring with hydrogen	-36.0	-28.2
C=CC1CC1C + 1,3-butadiene (C=CC=C) → CC1CC1C1CC=CCC1	Diels-Alder reaction with 1,3-butadiene	-40.0	-25.4
C=CC1CC1C + hydrogen bromide (Br) → CC(Br)C1CC1C	addition of hydrogen bromide to the C=C bond	-20.4	-9.8
C=CC1CC1C + chlorine (ClCl) → C=CC1(Cl)CC1C + hydrogen chloride (Cl)	chlorination of a saturated carbon	-29.1	-28.5
C=CC1CC1C + chlorine (ClCl) → C=CC1C(C)C1Cl + hydrogen chloride (Cl)	chlorination of a saturated carbon	-27.8	-27.5
C=CC1CC1C + hydrogen chloride (Cl) → CC(Cl)C1CC1C	addition of hydrogen chloride to the C=C bond	-18.3	-7.7
COC(=O)CC=CCC(N)=O + water (O) → methanol (CO) + NC(=O)CC=CCC(=O)O	hydrolysis of the C(=O)-O bond	5.2	3.9
COC(=O)CC=CCC(N)=O + water (O) → COC(=O)CC(O)CCC(N)=O	addition of water to the C=C bond	-9.9	2.1
COC(=O)CC=CCC(N)=O + hydrogen chloride (Cl) → COC(=O)CC(Cl)CCC(N)=O	addition of hydrogen chloride to the C=C bond	-14.8	-3.2
COC(=O)CC=CCC(N)=O + chlorine (ClCl) → COC(=O)C(Cl)C=CCC(N)=O + hydrogen chloride (Cl)	chlorination of a saturated carbon	-24.2	-23.5
COC(=O)CC=CCC(N)=O + hydrogen ([H][H]) → COC(=O)CCCCC(N)=O	hydrogenation of the C=C bond	-28.9	-19.3
COC(=O)CC=CCC(N)=O + water (O) → COC(=O)CCC(O)CC(N)=O	addition of water to the C=C bond	-11.5	0.7
COC(=O)CC=CCC(N)=O + methane (C) → C=CCC(=O)OC + CCC(N)=O	exchange of groups with methane	7.3	3.7
COC(=O)CC=CCC(N)=O + bromine (BrBr) → COC(=O)CC(Br)C(Br)CC(N)=O	addition of bromine to the C=C bond	-27.1	-15.4
C=CC(N)C(=O)NCCN + hydrogen bromide (Br) → CC(Br)C(N)C(=O)NCCN	addition of hydrogen bromide to the C=C bond	-19.6	-8.7
C=CC(N)C(=O)NCCN + water (O) → CC(O)C(N)C(=O)NCCN	addition of water to the C=C bond	-15.1	-3.5
C=CC(N)C(=O)NCCN + hydrogen chloride (Cl) → NCCNC(=O)C(N)CCCl	addition of hydrogen chloride to the C=C bond	-16.3	-4.9
C=CC(N)C(=O)NCCN + hydrogen ([H][H]) → CCC(N)C(=O)NCCN	hydrogenation of the C=C bond	-30.8	-22.3
C=CC(N)C(=O)NCCN + hydrogen bromide (Br) → NCCNC(=O)C(N)CCBr	addition of hydrogen bromide to the C=C bond	-17.0	-6.3
C=CC(N)C(=O)NCCN + hydrogen chloride (Cl) → CC(Cl)C(N)C(=O)NCCN	addition of hydrogen chloride to the C=C bond	-17.7	-6.7
C=CC(N)C(=O)NCCN + water (O) → C=CC(N)C(=O)O + NCCN	hydrolysis of the C(=O)-N bond	9.1	7.8
C=CC(N)C(=O)NCCN + chlorine (ClCl) → C=CC(N)C(=O)NC(Cl)CN + hydrogen chloride (Cl)	chlorination of a saturated carbon	-31.8	-31.2
CP(C)C1COC(=O)C1c1ccncc1 + nitric acid (O[N+](=O)[O-]) → CP(C)C1COC(=O)C1c1ccncc1[N+](=O)[O-] + water (O)	nitration of the aromatic ring with nitric acid	-25.8	-23.5
CP(C)C1COC(=O)C1c1ccncc1 + chlorine (ClCl) → CP(C)C1C(Cl)OC(=O)C1c1ccncc1 + hydrogen chloride (Cl)	chlorination of a saturated carbon	-30.6	-29.6
CP(C)C1COC(=O)C1c1ccncc1 + chlorine (ClCl) → CP(C)C1COC(=O)C1c1ccncc1Cl + hydrogen chloride (Cl)	chlorination of the aromatic ring	-28.5	-27.5
CP(C)C1COC(=O)C1c1ccncc1 + chlorine (ClCl) → CP(C)C1(Cl)COC(=O)C1c1ccncc1 + hydrogen chloride (Cl)	chlorination of a saturated carbon	-28.7	-27.4
CP(C)C1COC(=O)C1c1ccncc1 + chlorine (ClCl) → CP(C)C1COC(=O)C1c1ccnc(Cl)c1 + hydrogen chloride (Cl)	chlorination of the aromatic ring	-30.7	-29.9
CP(C)C1COC(=O)C1c1ccncc1 + nitric acid (O[N+](=O)[O-]) → CP(C)C1COC(=O)C1c1ccnc([N+](=O)[O-])c1 + water (O)	nitration of the aromatic ring with nitric acid	-28.3	-26.7